Computed vibrations (isolated molecules, harmonic)

C=C[C@@H]1N[C@@H]1F, C4H6FN:

Vibrational wavenumbers, cm⁻¹: 99, 190, 295, 391, 522, 547, 729, 790, 849, 930, 935, 996, 1014, 1028, 1084, 1157, 1231, 1245, 1269, 1314, 1375, 1434, 1493, 1696, 3147, 3149, 3182, 3193, 3245, 3546
Zero-point energy: 252 kJ/mol
Entropy at 298.15 K (vibrations below 60 cm^-1 counted as 60): 320.6 J/(mol K)
Rotational constants (GHz): 7.513, 2.453, 2.069

O=C(Nc1cccnc1)[C@@H]1CC[C@@H]2CCC[C@H]2C1, C15H20N2O:

Vibrational wavenumbers, cm⁻¹: 14, 30, 45, 68, 84, 102, 148, 202, 232, 257, 280, 325, 337, 350, 379, 413, 432, 491, 495, 518, 546, 573, 618, 623, 650, 678, 721, 768, 787, 816, 821, 835, 863, 882, 905, 917, 919, 938, 946, 962, 969, 995, 1006, 1024, 1037, 1041, 1064, 1078, 1104, 1118, 1125, 1136, 1147, 1163, 1180, 1200, 1214, 1221, 1234, 1258, 1264, 1268, 1290, 1314, 1317, 1319, 1327, 1333, 1346, 1351, 1358, 1372, 1389, 1397, 1408, 1417, 1442, 1480, 1491, 1493, 1500, 1503, 1519, 1521, 1561, 1631, 1638, 1753, 2967, 2988, 3013, 3022, 3032, 3034, 3040, 3042, 3062, 3065, 3087, 3091, 3096, 3099, 3114, 3134, 3184, 3206, 3257, 3626
Zero-point energy: 870 kJ/mol
Entropy at 298.15 K (vibrations below 60 cm^-1 counted as 60): 526.0 J/(mol K)
Rotational constants (GHz): 0.906, 0.201, 0.192

O=C(Nc1cccnc1)[C@@H]1CC[C@H]2CCC[C@@H]2C1, C15H20N2O:

Vibrational wavenumbers, cm⁻¹: 10, 32, 46, 63, 78, 140, 154, 179, 196, 238, 259, 327, 334, 335, 342, 413, 444, 476, 497, 520, 542, 575, 601, 625, 646, 721, 754, 766, 789, 795, 822, 837, 861, 881, 915, 920, 925, 927, 964, 974, 987, 1008, 1013, 1026, 1038, 1044, 1064, 1072, 1088, 1119, 1127, 1137, 1148, 1164, 1166, 1212, 1214, 1218, 1250, 1258, 1266, 1283, 1291, 1306, 1311, 1324, 1327, 1329, 1344, 1349, 1358, 1364, 1378, 1405, 1409, 1413, 1443, 1490, 1494, 1494, 1501, 1504, 1518, 1521, 1559, 1630, 1638, 1750, 2968, 2985, 3007, 3013, 3028, 3035, 3037, 3039, 3065, 3069, 3077, 3085, 3088, 3097, 3115, 3133, 3182, 3205, 3255, 3634
Zero-point energy: 870 kJ/mol
Entropy at 298.15 K (vibrations below 60 cm^-1 counted as 60): 528.5 J/(mol K)
Rotational constants (GHz): 1.483, 0.152, 0.150

CCC(=O)CSC, C5H10OS:

Vibrational wavenumbers, cm⁻¹: 52, 69, 100, 158, 178, 212, 251, 280, 403, 527, 594, 707, 748, 776, 821, 893, 984, 998, 1012, 1079, 1092, 1140, 1220, 1248, 1293, 1364, 1392, 1422, 1456, 1465, 1473, 1491, 1502, 1508, 1762, 3027, 3049, 3056, 3066, 3074, 3132, 3134, 3139, 3143, 3153
Zero-point energy: 375 kJ/mol
Entropy at 298.15 K (vibrations below 60 cm^-1 counted as 60): 396.8 J/(mol K)
Rotational constants (GHz): 3.827, 1.236, 1.148